**Bond lengths and angles of CC(=O)C[C@@H]1COC(=O)[C@@H]1CF, calculated (isolated molecules, atoms numbered as in the SMILES, hydrogens last)**

bond: length (Å)
C1-C2: 1.502
C2=O3: 1.213
C2-C4: 1.515
C4-C5: 1.523
C5-C6: 1.528
C6-O7: 1.439
O7-C8: 1.354
C8=O9: 1.195
C8-C10: 1.522
C10-C11: 1.508
C11-F12: 1.393
C10-C5: 1.534

angle: value (degrees)
C1-C2-O3: 122.4
C1-C2-C4: 116.3
O3-C2-C4: 121.3
C2-C4-C5: 113.4
C4-C5-C6: 111.0
C4-C5-C10: 114.9
C6-C5-C10: 99.5
C5-C6-O7: 105.9
C6-O7-C8: 109.6
O7-C8-O9: 123.0
O7-C8-C10: 109.2
O9-C8-C10: 127.8
C8-C10-C11: 112.0
C8-C10-C5: 103.1